Reaction thermochemistry (calculated, gas phase, 298.15 K, ±0.03 eV)

reaction: ΔH (eV); Gibbs energy of reaction (eV)
O=CN1CCC(C(F)(F)F)CC1 + OO (hydrogen peroxide) = O=C(O)N1CCC(C(F)(F)F)CC1 + O (water): -3.562; -3.502
O=CN1CCC(C(F)(F)F)CC1 + C (methane) = CC1CCN(C=O)CC1 + FC(F)F (fluoroform): 0.370; 0.290
Brc1ccc(C2CC2)cc1 + ClCl (chlorine) = ClC1CC1c1ccc(Br)cc1 + Cl (hydrogen chloride): -1.182; -1.170
Brc1ccc(C2CC2)cc1 + Cl (hydrogen chloride) = Clc1ccc(C2CC2)cc1 ((4-chlorophenyl)cyclopropane) + Br (hydrogen bromide): 0.048; 0.046
COC(=O)C=CCC(C)(C)C + C=CC=C (1,3-butadiene) = COC(=O)C1CC=CCC1CC(C)(C)C: -1.552; -0.871
COC(=O)C=CCC(C)(C)C + ClCl (chlorine) = CC(C)(C)CC=CC(=O)OCCl + Cl (hydrogen chloride): -1.230; -1.196
Clc1cc(C2CC2)[nH]n1 + ClCl (chlorine) = Clc1n[nH]c(C2CC2)c1Cl + Cl (hydrogen chloride): -1.117; -1.095
Clc1cc(C2CC2)[nH]n1 + ClCl (chlorine) = Clc1cc(C2CC2Cl)[nH]n1 + Cl (hydrogen chloride): -1.197; -1.173
Oc1nccc(Cc2ccccc2)n1 + ClCl (chlorine) = Oc1nccc(C(Cl)c2ccccc2)n1 + Cl (hydrogen chloride): -1.172; -1.136
Oc1nccc(Cc2ccccc2)n1 + ClCl (chlorine) = Oc1ncc(Cl)c(Cc2ccccc2)n1 + Cl (hydrogen chloride): -1.188; -1.155
CC(C)(C)CNC(=O)OCS(C)(=O)=O + C (methane) = CC(C)(C)C (neopentane) + CNC(=O)OCS(C)(=O)=O: 0.238; 0.145
CC(C)(C)CNC(=O)OCS(C)(=O)=O + C (methane) = CC(C)C (isobutane) + CCNC(=O)OCS(C)(=O)=O: 0.264; 0.147